# Enthalpies of isomers, computed (gas phase, 298.15 K, from a machine-learned potential, ±0.6 kcal/mol)

## C8H12N2O3

isomer: ΔH relative to the lowest isomer listed (kcal/mol)
C=C(C)CC(=O)O/N=C/NC(C)=O: 68.2
C=C(CO/C=C\C(N)=O)NC(C)=O: 44.7
CN(C)[C@H](Nc1ccco1)C(=O)O: 56.0
C[C@H](CCC#N)OC(=O)CC(N)=O: 15.8
CC[C@H]1C(=O)NC(=O)[C@@H]1NC(C)=O: 0.0
CN(C)CC(=O)OC(=O)CCC#N: 43.7

## C8H7BO2

C#Cc1ccccc1B(O)O: 0.0
C#Cc1ccc(B(O)O)cc1: 2.3
C#Cc1cccc(B(O)O)c1: 4.1

## C18H12N2O2

C#C[C@H](c1ccncc1)c1cc(C(=O)O)c2ccccc2n1: 30.8
Oc1ccccc1Oc1cc2ccc3cnccc3c2cn1: 0.0